Conformers (calculated, gas phase, atoms numbered as in the SMILES, hydrogens last, from a machine-learned potential, ±0.1 kcal/mol)

CCOB(O)n1nnc(/N=C\[C@H]2C[C@H]2[N+](=O)[O-])n1:

conformer: shape | ΔE (kcal/mol)
1: C1-C2-O3-B4 -89°; C2-O3-B4-O5 -178°; O3-B4-O5-H24 179°; O3-B4-N6-N7 4°; N8-C9-N10-C11 22°; hydrogen bond O5-H···N18 2.23 Å | 0.00
2: C1-C2-O3-B4 177°; C2-O3-B4-O5 -178°; O3-B4-O5-H24 179°; O3-B4-N6-N7 2°; N8-C9-N10-C11 -39°; hydrogen bond O5-H···N18 2.24 Å | 0.54
3: C1-C2-O3-B4 -84°; C2-O3-B4-O5 179°; O3-B4-O5-H24 178°; O3-B4-N6-N7 -1°; N8-C9-N10-C11 127°; hydrogen bond O5-H···N18 2.23 Å | 1.33
4: C1-C2-O3-B4 -83°; C2-O3-B4-O5 179°; O3-B4-O5-H24 0°; O3-B4-N6-N7 -179°; N8-C9-N10-C11 33° | 2.96

Nc1nnc(CSc2ncns2)c(O)n1:

1: H16-N1-C2-N3 15°; N4-C5-C6-S7 -88°; C5-C6-S7-C8 -96°; C6-S7-C8-N9 11°; C5-C13-O14-H21 -18°; hydrogen bond O14-H···N9 1.77 Å | 0.00
2: H16-N1-C2-N3 -14°; N4-C5-C6-S7 -96°; C5-C6-S7-C8 -169°; C6-S7-C8-N9 -2°; C5-C13-O14-H21 180° | 3.30
3: H16-N1-C2-N3 -164°; N4-C5-C6-S7 100°; C5-C6-S7-C8 136°; C6-S7-C8-N9 4°; C5-C13-O14-H21 -180° | 3.33
4: H16-N1-C2-N3 15°; N4-C5-C6-S7 -108°; C5-C6-S7-C8 80°; C6-S7-C8-N9 29°; C5-C13-O14-H21 180° | 3.56
5: H16-N1-C2-N3 -163°; N4-C5-C6-S7 -108°; C5-C6-S7-C8 80°; C6-S7-C8-N9 29°; C5-C13-O14-H21 -180° | 3.57